## Calculated reaction thermochemistry (gas phase, 298.15 K, from a machine-learned potential, ±0.03 eV)

reaction: ΔH (eV) | Gibbs energy of reaction (eV)
N#Cc1cc(N)oc1C#N + water, O → N#Cc1oc(N)cc1C(N)=O: -0.942 | -0.453
N#Cc1cc(N)oc1C#N + water, O → N#Cc1cc(N)oc1C(N)=O: -0.986 | -0.501
N#Cc1cc([N+](=O)[O-])oc1Cc1ccccc1 + nitric acid, O[N+](=O)[O-] → N#Cc1c(Cc2ccccc2)oc([N+](=O)[O-])c1[N+](=O)[O-] + water, O: -0.582 | -0.524
N#Cc1cc([N+](=O)[O-])oc1Cc1ccccc1 + water, O → NC(=O)c1cc([N+](=O)[O-])oc1Cc1ccccc1: -0.875 | -0.377
N#Cc1ccoc1CO + methane, C → hydrogen cyanide, C#N + Cc1ccoc1CO: 0.368 | 0.334
N#Cc1oc(C2CC2)cc1O + methane, C → hydrogen cyanide, C#N + Cc1oc(C2CC2)cc1O: 0.346 | 0.286
N#Cc1oc(C2CC2)cc1O + hydrogen, [H][H] → CCCc1cc(O)c(C#N)o1: -1.588 | -1.250
NC(=O)c1cc(C(F)(F)F)c(Cl)o1 + water, O → ammonia, N + O=C(O)c1cc(C(F)(F)F)c(Cl)o1: 0.161 | 0.182
NC(=O)c1cc(C2CC2)c(-c2ccccc2)o1 + hydrogen, [H][H] → CCCc1cc(C(N)=O)oc1-c1ccccc1: -1.542 | -1.199
NC(=O)c1cc(C2CC2)c(-c2ccccc2)o1 + hydrogen, [H][H] → CC(C)c1cc(C(N)=O)oc1-c1ccccc1: -1.603 | -1.254